Computed isomers of C11H7F3N4O (isolated molecules, 298.15 K, from a machine-learned potential, ±3 kJ/mol)

isomer	relative enthalpy (kJ/mol)
O=C(Nc1ccccn1)c1cc(C(F)(F)F)ncn1	0.0
O=C(Nc1cccnc1)c1cc(C(F)(F)F)cnn1	113.7
FC(F)(F)Oc1cnnc(/C=N/c2cccnc2)c1	217.5